## Proton affinities, calculated (isolated molecules, 298.15 K, ±2 kJ/mol)

### CS(=O)(=O)c1ccc(C#N)[nH]1

ion formed,atom,proton affinity (kJ/mol)
CS(=O)(=O)c1ccc(C#[NH+])[nH]1,N,792.0
CS(=O)(=[OH+])c1ccc(C#N)[nH]1,O,784.6

### CS(=O)(=O)c1ccc(O)[nH]1

ion formed,atom,proton affinity (kJ/mol)
CS(=O)(=[OH+])c1ccc(O)[nH]1,O,837.3
CS(=O)(=O)c1ccc([OH2+])[nH]1,O,686.2

### CSc1ccc(C#N)[nH]1

ion formed,atom,proton affinity (kJ/mol)
CSc1ccc(C#[NH+])[nH]1,N,846.6
C[SH+]c1ccc(C#N)[nH]1,S,790.5

### CSc1ccc(C2CC2)[nH]1

ion formed,atom,proton affinity (kJ/mol)
C[SH+]c1ccc(C2CC2)[nH]1,S,846.8